# Calculated geometry (gas phase, Å, at the energy minimum)

24
C10H11N3
C -0.0198 0.9536 0.3731
C 3.8433 -2.0968 -1.1500
C 2.6102 -1.9702 -1.9249
N 0.5436 -0.7812 -2.2233
N -2.1585 1.7662 3.2637
C 1.7243 -0.8480 -1.3861
C -2.6532 0.6235 1.1883
H -1.3965 -0.3764 -2.4591
C -1.7589 1.3074 2.0172
H -2.9389 -0.3887 -0.6676
C -0.4405 1.4762 1.5850
H 0.9986 1.1284 0.0633
H 1.4895 -1.0334 -0.3344
H 2.0708 -2.9155 -1.8891
H -3.1448 1.9292 3.3685
H 2.8577 -1.7731 -2.9663
H 0.2583 2.0209 2.2063
N 4.8090 -2.1718 -0.5185
H 2.2762 0.0928 -1.4434
C -0.9027 0.2521 -0.4555
C -2.2292 0.1223 -0.0294
H -1.6028 2.5104 3.6481
C -0.5559 -0.3190 -1.7683
H -3.6801 0.4910 1.5027
SMILES: N#CCC/N=C\c1ccc(N)cc1

19
C7H10N2
C -1.4883 -0.6476 1.1105
C -2.6118 -0.0207 0.2564
H -1.0123 0.0996 1.7445
H 3.2658 0.5072 -1.4597
H -1.8674 0.0940 -1.8865
C -0.6811 -0.8375 -0.2059
C 3.1628 1.6647 0.2644
H -1.1025 1.2181 -0.7476
H -3.3369 -0.7732 -0.0492
H 1.3621 -1.4032 0.4082
C -1.5688 0.2410 -0.8520
N 1.3588 0.3749 -0.6422
H 3.2211 -0.4125 0.0539
C 2.8014 0.4499 -0.4757
H -0.8920 -1.8266 -0.6188
C 0.7886 -0.6392 -0.1333
H -1.7165 -1.5325 1.6994
H -3.1379 0.8350 0.6705
N 3.4548 2.6088 0.8631
SMILES: N#CC/N=C/C1CCC1